# Bond dissociation enthalpy by substituent, calculated (isolated molecules, 298.15 K, ±0.5 kcal/mol)

| substituent | molecule | product | bond dissociation enthalpy (kcal/mol) |
| --- | --- | --- | --- |
| methylthio | CC#CC=C=CSC | CC#C[C]=C=CSC + [H] | 78.1 |
| carboxy | CC#CC=C=CC(=O)O | CC#C[C]=C=CC(=O)O + [H] | 80.0 |
| phenoxy | CC#CC=C=COc1ccccc1 | CC#C[C]=C=COc1ccccc1 + [H] | 80.1 |
| trifluoromethoxy | CC#CC=C=COC(F)(F)F | CC#C[C]=C=COC(F)(F)F + [H] | 80.5 |
| H | C=C=CC#CC | C=C=[C]C#CC + [H] | 82.2 |
| tert-butyl | CC#CC=C=CC(C)(C)C | CC#C[C]=C=CC(C)(C)C + [H] | 82.3 |